Conformers, computed (gas phase, atoms numbered as in the SMILES, hydrogens last, machine-learned potential, ±0.4 kJ/mol)

N#C/C=C/C=C\C=C\C(=O)O:

conformer: shape | energy above the lowest (kJ/mol)
1: C3-C4-C5-C6 -180°; C5-C6-C7-C8 180°; C7-C8-C9-O10 0°; C8-C9-O11-H18 -180° | 0.00
2: C3-C4-C5-C6 -180°; C5-C6-C7-C8 -180°; C7-C8-C9-O10 180°; C8-C9-O11-H18 -180° | 1.42
3: C3-C4-C5-C6 174°; C5-C6-C7-C8 -41°; C7-C8-C9-O10 -1°; C8-C9-O11-H18 180° | 13.43
4: C3-C4-C5-C6 -39°; C5-C6-C7-C8 174°; C7-C8-C9-O10 2°; C8-C9-O11-H18 -180° | 14.25
5: C3-C4-C5-C6 -40°; C5-C6-C7-C8 174°; C7-C8-C9-O10 -178°; C8-C9-O11-H18 -180° | 15.34

N#C/C=C/C=C/C=C\C(F)(F)F:

1: C3-C4-C5-C6 -180°; C5-C6-C7-C8 180°; C7-C8-C9-F10 -121° | 0.00
2: C3-C4-C5-C6 -24°; C5-C6-C7-C8 -179°; C7-C8-C9-F10 -111° | 13.00
3: C3-C4-C5-C6 -180°; C5-C6-C7-C8 -38°; C7-C8-C9-F10 -159° | 14.71
4: C3-C4-C5-C6 -32°; C5-C6-C7-C8 -41°; C7-C8-C9-F10 -38° | 28.35
5: C3-C4-C5-C6 30°; C5-C6-C7-C8 -42°; C7-C8-C9-F10 -37° | 29.60

N#C/C=C/C=C\C=C\C(F)(F)F:

1: C3-C4-C5-C6 180°; C5-C6-C7-C8 -180°; C7-C8-C9-F10 -121° | 0.00
2: C3-C4-C5-C6 174°; C5-C6-C7-C8 -43°; C7-C8-C9-F10 -1° | 12.46
3: C3-C4-C5-C6 -42°; C5-C6-C7-C8 174°; C7-C8-C9-F10 -117° | 13.96

N#C/C=C/C=C/C=C\C1CCC1:

1: C3-C4-C5-C6 179°; C5-C6-C7-C8 179°; C7-C8-C9-C10 128° | 0.00
2: C3-C4-C5-C6 -180°; C5-C6-C7-C8 -180°; C7-C8-C9-C10 178° | 7.86
3: C3-C4-C5-C6 180°; C5-C6-C7-C8 -180°; C7-C8-C9-C10 -54° | 11.60
4: C3-C4-C5-C6 180°; C5-C6-C7-C8 36°; C7-C8-C9-C10 149° | 12.20
5: C3-C4-C5-C6 -24°; C5-C6-C7-C8 179°; C7-C8-C9-C10 -128° | 13.69